## Computed conformers (isolated molecules, atoms numbered as in the SMILES, hydrogens last, ±0.4 kJ/mol)

### C/N=C(/C#N)CS

conformer: shape | relative energy (kJ/mol)
- 1: N2-C3-C6-S7 90°; C3-C6-S7-H13 61° | 0.00
- 2: N2-C3-C6-S7 96°; C3-C6-S7-H13 -62° | 1.28
- 3: N2-C3-C6-S7 85°; C3-C6-S7-H13 163° | 5.60

13
C/N=C(/C#N)CS conformer 1, 0.00 kJ/mol
C 1.0599 -0.7806 1.4585
N 0.6876 -1.1997 0.1152
C -0.1788 -0.5023 -0.5022
C -0.5012 -0.8935 -1.8625
N -0.8052 -1.1194 -2.9563
C -0.8932 0.7338 -0.0249
S 0.0279 2.2362 -0.4772
H 1.4168 0.2509 1.4630
H 0.2139 -0.8589 2.1439
H 1.8515 -1.4298 1.8162
H -1.8990 0.7797 -0.4337
H -0.9547 0.7455 1.0601
H -0.0255 2.0381 -1.8000

13
C/N=C(/C#N)CS conformer 2, 1.28 kJ/mol
C -0.4718 0.5449 -1.7063
N 0.1745 -0.6202 -1.1390
C 0.5304 -0.6268 0.0824
C 1.1408 -1.8495 0.5748
N 1.6495 -2.7858 1.0262
C 0.3854 0.4594 1.1166
S -1.1059 0.2154 2.1246
H -1.3842 0.2088 -2.1954
H -0.7205 1.3387 -1.0003
H 0.1770 0.9477 -2.4828
H 0.3860 1.4466 0.6674
H 1.2138 0.4037 1.8196
H -1.9751 0.3170 1.1123

13
C/N=C(/C#N)CS conformer 3, 5.60 kJ/mol
C 0.1363 1.9487 -0.1219
N 0.4090 1.0096 0.9483
C 0.1123 -0.2182 0.8013
C 0.4439 -1.1086 1.8988
N 0.6690 -1.8734 2.7376
C -0.5381 -0.8909 -0.3842
S 0.7728 -1.3072 -1.5805
H -0.1492 1.4999 -1.0736
H -0.6478 2.6257 0.2155
H 1.0334 2.5451 -0.2708
H -1.0213 -1.8049 -0.0520
H -1.2752 -0.2346 -0.8376
H 0.0549 -2.1913 -2.2809

### C/N=C(/C#N)CSC

- 1: N2-C3-C6-S7 78°; C3-C6-S7-C8 67° | 0.00
- 2: N2-C3-C6-S7 112°; C3-C6-S7-C8 -64° | 1.35
- 3: N2-C3-C6-S7 -84°; C3-C6-S7-C8 -169° | 4.76

16
C/N=C(/C#N)CSC conformer 1, 0.00 kJ/mol
C 0.0484 2.0206 -1.4127
N -1.0565 1.2248 -0.9046
C -0.8224 0.0161 -0.5784
C -1.9371 -0.7446 -0.0440
N -2.7670 -1.4175 0.4023
C 0.4879 -0.7283 -0.6444
S 1.5913 -0.3154 0.7315
C 0.6534 -1.0197 2.0998
H -0.3435 2.9607 -1.7852
H 0.5847 1.5179 -2.2203
H 0.7586 2.2218 -0.6094
H 1.0310 -0.4533 -1.5470
H 0.3148 -1.8030 -0.6588
H 1.2845 -0.9249 2.9799
H 0.4475 -2.0727 1.9209
H -0.2755 -0.4823 2.2705

16
C/N=C(/C#N)CSC conformer 2, 1.35 kJ/mol
C -1.5356 -1.0790 -0.8252
N -0.5461 -0.2732 -1.5284
C -0.0326 0.7280 -0.9330
C 0.9311 1.5087 -1.6910
N 1.6741 2.1807 -2.2700
C -0.2641 1.2041 0.4758
S 1.2188 0.9825 1.4881
C 1.3400 -0.8134 1.4537
H -2.3938 -0.4815 -0.5157
H -1.1078 -1.5519 0.0598
H -1.8818 -1.8567 -1.4976
H -0.4532 2.2774 0.4751
H -1.1123 0.6981 0.9292
H 1.4200 -1.1819 0.4324
H 0.4924 -1.2728 1.9582
H 2.2511 -1.0691 1.9887

16
C/N=C(/C#N)CSC conformer 3, 4.76 kJ/mol
C -1.3034 1.7510 -1.1909
N -1.4819 0.3642 -1.5725
C -0.9829 -0.5571 -0.8516
C -1.1812 -1.9211 -1.3078
N -1.3142 -3.0304 -1.6093
C -0.1869 -0.4239 0.4241
S 1.5458 -0.1156 -0.0075
C 2.2681 -0.3358 1.6263
H -0.9595 2.2920 -2.0699
H -0.5995 1.9218 -0.3761
H -2.2806 2.1540 -0.9270
H -0.2496 -1.3547 0.9856
H -0.5763 0.3876 1.0365
H 3.3392 -0.1839 1.5183
H 2.0874 -1.3439 1.9926
H 1.8754 0.3956 2.3292

### C/N=C(\C#N)CSC

- 1: N2-C3-C6-S7 106°; C3-C6-S7-C8 -68° | 0.00
- 2: N2-C3-C6-S7 117°; C3-C6-S7-C8 93° | 4.20
- 3: N2-C3-C6-S7 -107°; C3-C6-S7-C8 -154° | 10.36

16
C/N=C(\C#N)CSC conformer 1, 0.00 kJ/mol
C 1.4242 -1.9291 0.2006
N 0.9056 -0.7508 -0.4658
C 0.7544 0.3327 0.1822
C 1.0816 0.4710 1.5969
N 1.3761 0.5864 2.7108
C 0.1745 1.5461 -0.4754
S -1.5178 1.8387 0.0900
C -2.3157 0.4138 -0.6674
H 1.6593 -1.7810 1.2562
H 0.6877 -2.7246 0.1007
H 2.3187 -2.2496 -0.3298
H 0.7382 2.4380 -0.2060
H 0.1971 1.4068 -1.5539
H -3.3662 0.4661 -0.3931
H -1.8946 -0.5171 -0.2958
H -2.2231 0.4527 -1.7502

16
C/N=C(\C#N)CSC conformer 2, 4.20 kJ/mol
C -0.2864 2.9328 0.0807
N -0.6336 1.6945 0.7475
C -0.0957 0.6021 0.3859
C 0.8916 0.5142 -0.6849
N 1.6982 0.4266 -1.5111
C -0.4720 -0.6940 1.0388
S -1.2434 -1.8486 -0.1247
C 0.1954 -2.7912 -0.6675
H 0.4248 2.8183 -0.7398
H -1.2047 3.3801 -0.2946
H 0.1253 3.6126 0.8247
H 0.3972 -1.1784 1.4846
H -1.1960 -0.4703 1.8178
H -0.1835 -3.5667 -1.3288
H 0.6819 -3.2604 0.1849
H 0.9009 -2.1717 -1.2138

16
C/N=C(\C#N)CSC conformer 3, 10.36 kJ/mol
C 0.7271 -2.7512 1.2090
N 0.4990 -1.3223 1.2803
C 0.4351 -0.6335 0.2149
C 0.5910 -1.2038 -1.1190
N 0.7523 -1.6537 -2.1736
C 0.1751 0.8404 0.2666
S -1.5197 1.1556 -0.2981
C -1.3113 2.8430 -0.8900
H 0.8625 -3.1344 0.1958
H -0.1213 -3.2488 1.6749
H 1.6062 -2.9824 1.8072
H 0.8565 1.3594 -0.4084
H 0.3219 1.1829 1.2873
H -2.2815 3.1669 -1.2582
H -0.5918 2.8785 -1.7048
H -1.0010 3.5035 -0.0840